Proton affinities of CC(C)CC#CCC=O (calculated, gas phase, 298.15 K, machine-learned potential, ±0.5 kcal/mol)

ion formed: atom; proton affinity (kcal/mol)
- CC(C)CC#CCC=[OH+]: O; 195.3